## Calculated geometry (isolated molecules, Å, at the energy minimum)

21
C7H8F2O4
C 2.2586 -0.2425 2.2046
H 2.5603 1.7422 2.8221
H -2.1202 2.2324 -2.1709
O 3.0794 -0.7686 2.8850
C -1.0838 -0.9730 -1.1837
F -2.2773 0.6674 -3.4078
H -1.3211 -1.4793 -2.1207
H 0.8800 1.1831 2.9442
C -1.0020 0.5049 -1.4519
O -0.0488 1.1928 -1.1739
F -3.3438 0.7962 -1.5045
C 1.7787 1.1700 2.3333
C 0.4509 -0.8829 0.7715
H 1.5327 1.5945 1.3634
C 0.2061 -1.4923 -0.5826
C -2.2041 1.1489 -2.1413
H 1.0613 -1.2805 -1.2201
H -1.9282 -1.1401 -0.5135
H 0.1577 -2.5737 -0.4495
O -0.3982 -0.4289 1.4872
O 1.7616 -0.9704 1.1094
SMILES: CC(=O)OC(=O)CCC(=O)C(F)F

23
C7H11NO4
H 2.7817 0.3159 2.3040
O 0.7994 1.1118 0.0402
C 0.7804 -1.4413 -0.9364
C 1.4271 -1.1599 0.4045
C -0.6956 -1.1602 -0.8758
C 1.7563 0.6741 2.1861
H 0.9068 -2.4871 -1.2198
H 2.2622 2.6093 1.8837
O -3.1838 -0.8095 -3.1185
C -2.7753 0.7887 -1.3757
H 2.4917 -1.4015 0.3788
C -2.4805 -0.3844 -2.2592
O -1.2058 -0.9563 -2.1166
H 0.9838 -1.7744 1.1893
H 0.7425 2.4110 2.3737
C 1.2800 0.2952 0.7961
H -3.4704 1.4347 -1.9020
H 1.1592 0.0957 2.8961
H -1.8662 1.3234 -1.1125
H -3.2349 0.4314 -0.4580
H 1.2142 -0.8322 -1.7251
N 1.6862 2.0773 2.5226
O -1.3592 -1.1620 0.1245
SMILES: CC(=O)OC(=O)CCC(=O)CN

22
C7H10O5
H -0.9578 -2.8265 -1.5721
O 0.0276 1.2001 -1.2468
C -1.5074 0.7555 0.5475
O 0.3122 -3.7283 -0.2237
H 0.9266 -3.1611 0.2602
H -2.7067 -1.0306 0.3514
C 1.5556 2.7894 0.4184
C -0.3193 1.3984 -0.1153
C -1.8086 -0.5892 -0.0842
H -1.3065 0.6624 1.6116
C 2.5493 1.8001 -0.1068
H 2.4814 1.7737 -1.1910
H -1.7114 -3.3960 -0.0848
H 3.5382 2.1352 0.1882
H 2.3469 0.8001 0.2681
O 0.3488 -1.2551 0.6952
C -0.8057 -2.9360 -0.4930
O 1.7726 3.9273 0.6861
C -0.6651 -1.5545 0.0984
H -1.9943 -0.4840 -1.1542
O 0.2780 2.2864 0.7173
H -2.3544 1.4326 0.4293
SMILES: CC(=O)OC(=O)CCC(=O)CO

26
C8H13NO4
H 2.1418 1.2025 1.9076
C -1.3911 2.6225 -1.2992
H -3.6086 1.1774 -1.3254
H 0.9608 -4.3068 -0.0262
H -2.3369 3.1572 -1.3735
H 1.0439 1.8106 -0.2346
H -2.8993 -0.3126 -0.6605
C -2.7152 0.5569 -1.2799
C 2.0430 -2.9253 1.1276
H 0.1080 2.3982 1.1352
H 0.2435 -2.6614 -0.0055
H -0.7153 3.2145 -0.6934
C 1.1630 -3.2408 -0.0425
C 0.4425 1.4978 0.6193
O 2.7517 -3.6924 1.6990
H 1.6890 -2.9837 -0.9580
C 1.2770 0.6398 1.5522
N -1.6295 1.3255 -0.7029
H 0.7048 0.3136 2.4154
C -0.7550 0.7005 0.1240
C 1.7911 -0.5691 0.8200
O -0.9102 -0.4623 0.4800
H -2.4651 0.2273 -2.2908
O 2.1079 -0.5854 -0.3378
H -0.9709 2.5278 -2.3036
O 1.9291 -1.6323 1.6533
SMILES: CC(=O)OC(=O)CCC(=O)N(C)C

30
C12H13NO4
C 1.3440 -0.0686 0.1903
H 4.3411 1.0087 -0.9967
H 5.3362 1.0222 2.4674
O -3.7964 -1.0550 -0.9271
H 0.8543 -0.2638 2.2604
C -4.7285 -0.4639 -0.0656
H 2.1532 0.2452 -1.7825
H 5.8402 1.2172 0.8813
H -4.1022 1.4271 0.6513
C 3.8589 0.8028 1.0871
O -2.6727 0.8576 -1.3445
C -1.6705 -1.2405 -1.9461
H -4.8519 0.3652 1.8597
O -5.8723 -0.7659 -0.1994
C -0.2895 -0.6550 -1.7181
C 2.3399 0.2938 -0.7190
C 0.0074 -0.5350 -0.2350
H -0.2196 0.3385 -2.1646
O -0.8550 -0.8191 0.5798
C -4.1687 0.4061 1.0176
H 3.0652 0.5068 3.0638
C -2.7260 -0.3412 -1.3649
H 0.4710 -1.2762 -2.1930
C 3.5810 0.7250 -0.2808
C 1.6261 0.0159 1.5577
H -1.8694 -1.3307 -3.0152
H -3.1708 0.0830 1.3027
H -1.7637 -2.2274 -1.5017
N 5.0775 1.2837 1.5321
C 2.8608 0.4434 2.0030
SMILES: CC(=O)OC(=O)CCC(=O)c1ccc(N)cc1

28
C12H12O4
O 0.8341 0.7533 -0.2298
H 2.9843 -1.4082 2.3798
C -3.8510 2.2739 0.5742
H 2.8176 0.0317 1.3812
C -3.9258 1.0581 -0.0950
C 1.0952 -1.5131 -1.6590
H -2.5525 3.7760 1.3945
O 1.3629 -2.2156 0.6216
O 3.1881 -1.6216 -0.5665
H -4.8879 0.6225 -0.3226
C -2.6101 2.8313 0.8732
O 5.1240 -1.9941 0.4511
C 1.8543 -1.8079 -0.3946
H -0.4743 2.5852 0.7264
C -1.5153 0.9530 -0.1730
H -4.7576 2.7863 0.8634
C -1.4476 2.1734 0.5027
C -0.2998 -1.0142 -1.3341
H 1.0408 -2.4399 -2.2322
H 1.6532 -0.7881 -2.2448
H 4.3646 -0.3034 2.2224
C 4.0345 -1.5253 0.5464
C -0.2408 0.2795 -0.5478
C 3.5132 -0.7370 1.7080
C -2.7608 0.3989 -0.4703
H -2.8301 -0.5474 -0.9870
H -0.8399 -1.7532 -0.7401
H -0.8734 -0.8539 -2.2481
SMILES: CC(=O)OC(=O)CCC(=O)c1ccccc1